**Bond strengths, calculated (gas phase, 298.15 K, some bonds left out, from a machine-learned potential, ±0.4 kcal/mol)**

C=C(C)C=[O+][O-]:

| bond | radicals formed | bond dissociation enthalpy (kcal/mol) |
| --- | --- | --- |
| C-C | C=[C]C=[O+][O-] + methyl radical, [CH3] | 75.4 |
| C-H | [CH]=C(C)C=[O+][O-] + hydrogen atom, [H] | 110.7 |
| C-H | [CH2]C(=C)C=[O+][O-] + hydrogen atom, [H] | 91.5 |
| C-H | C=C(C)[C]=[O+][O-] + hydrogen atom, [H] | 110.1 |

ClCc1ccno1:

| bond | radicals formed | bond dissociation enthalpy (kcal/mol) |
| --- | --- | --- |
| C-Cl | chlorine atom, [Cl] + [CH2]c1ccno1 | 68.8 |
| C-C | [CH2]Cl + [c]1ccno1 | 107.0 |
| C-H | Cl[CH]c1ccno1 + hydrogen atom, [H] | 86.2 |
| C-H | ClCc1[c]cno1 + hydrogen atom, [H] | 122.1 |
| C-H | ClCc1c[c]no1 + hydrogen atom, [H] | 116.9 |

C=CCC(N)C[SiH3]:

| bond | radicals formed | bond dissociation enthalpy (kcal/mol) |
| --- | --- | --- |
| C-C | vinyl radical, [CH]=C + [CH2]C(N)C[SiH3] | 100.8 |
| C-C | allyl radical, [CH2]C=C + N[CH]C[SiH3] | 67.7 |
| C-N | C=CC[CH]C[SiH3] + amino radical, [NH2] | 84.7 |
| C-C | C=CC[CH]N + [CH2][SiH3] | 79.7 |
| C-Si | [CH2]C(N)CC=C + [SiH3] | 87.0 |
| C-H | [CH]=CCC(N)C[SiH3] + hydrogen atom, [H] | 111.1 |
| C-H | C=[C]CC(N)C[SiH3] + hydrogen atom, [H] | 107.3 |
| C-H | C=C[CH]C(N)C[SiH3] + hydrogen atom, [H] | 86.8 |
| C-H | C=CC[C](N)C[SiH3] + hydrogen atom, [H] | 89.8 |
| N-H | C=CCC([NH])C[SiH3] + hydrogen atom, [H] | 100.4 |
| C-H | C=CCC(N)[CH][SiH3] + hydrogen atom, [H] | 97.3 |
| Si-H | C=CCC(N)C[SiH2] + hydrogen atom, [H] | 92.3 |

O=Cc1cncc(S)c1:

| bond | radicals formed | bond dissociation enthalpy (kcal/mol) |
| --- | --- | --- |
| C-C | formyl radical, [CH]=O + Sc1c[c]cnc1 | 98.3 |
| C-S | O=Cc1c[c]cnc1 + sulfanyl radical, [SH] | 87.8 |
| C-H | O=[C]c1cncc(S)c1 + hydrogen atom, [H] | 91.3 |
| C-H | O=Cc1[c]ncc(S)c1 + hydrogen atom, [H] | 108.2 |
| C-H | O=Cc1cn[c]c(S)c1 + hydrogen atom, [H] | 107.3 |
| S-H | O=Cc1cncc([S])c1 + hydrogen atom, [H] | 82.0 |
| C-H | O=Cc1[c]c(S)cnc1 + hydrogen atom, [H] | 114.0 |

NC1(Br)CCCN1:

| bond | radicals formed | bond dissociation enthalpy (kcal/mol) |
| --- | --- | --- |
| C-N | amino radical, [NH2] + Br[C]1CCCN1 | 87.2 |
| C-Br | N[C]1CCCN1 + bromine atom, [Br] | 69.7 |
| C-H | NC1(Br)C[CH]CN1 + hydrogen atom, [H] | 98.0 |
| C-H | NC1(Br)CC[CH]N1 + hydrogen atom, [H] | 92.6 |

CC#CC=NC:

| bond | radicals formed | bond dissociation enthalpy (kcal/mol) |
| --- | --- | --- |
| C-C | [C]#CC + [CH]=NC | 123.3 |
| C-N | CC#CC=[N] + methyl radical, [CH3] | 76.1 |
| C-H | [CH2]C#CC=NC + hydrogen atom, [H] | 88.8 |
| C-H | CC#C[C]=NC + hydrogen atom, [H] | 93.3 |
| C-H | [CH2]N=CC#CC + hydrogen atom, [H] | 84.2 |

CCC(O)CC(C)C:

| bond | radicals formed | bond dissociation enthalpy (kcal/mol) |
| --- | --- | --- |
| C-C | methyl radical, [CH3] + [CH2]C(O)CC(C)C | 90.0 |
| C-C | ethyl radical, [CH2]C + CC(C)C[CH]O | 85.7 |
| C-O | CC[CH]CC(C)C + hydroxyl radical, [OH] | 95.4 |
| C-C | CC[CH]O + [CH2]C(C)C | 86.4 |
| C-C | [CH2]C(O)CC + isopropyl radical, C[CH]C | 87.8 |
| C-C | C[CH]CC(O)CC + methyl radical, [CH3] | 88.4 |
| C-H | [CH2]CC(O)CC(C)C + hydrogen atom, [H] | 100.6 |
| C-H | C[CH]C(O)CC(C)C + hydrogen atom, [H] | 99.0 |
| C-H | CC[C](O)CC(C)C + hydrogen atom, [H] | 94.0 |
| O-H | CCC([O])CC(C)C + hydrogen atom, [H] | 105.8 |
| C-H | CCC(O)[CH]C(C)C + hydrogen atom, [H] | 99.7 |
| C-H | CCC(O)C[C](C)C + hydrogen atom, [H] | 97.1 |
| C-H | [CH2]C(C)CC(O)CC + hydrogen atom, [H] | 101.7 |